**Reaction enthalpies from bond strengths (computed, isolated molecules, 298.15 K, bond dissociation enthalpies in kJ/mol, from a machine-learned potential, ±2 kJ/mol)**

Cn1cncn1 + Cl -> CCl + c1nc[nH]n1: ΔH 24.8 kJ/mol
  broken: C-N in Cn1cncn1 399.9, Cl-H in Cl 431.1
  formed: C-Cl in CCl 349.7, N-H in c1nc[nH]n1 456.5

CC(C)(CBr)C(N)=O + O -> CC(C)(CBr)C(=O)O + N: ΔH 4.8 kJ/mol
  broken: C-N in CC(C)(CBr)C(N)=O 411.3, O-H in O 496.4
  formed: C-O in CC(C)(CBr)C(=O)O 454.3, N-H in N 448.6

ONc1ccnnn1 + CCl -> Cc1cnnnc1NO + Cl: ΔH -41.8 kJ/mol
  broken: C-H in ONc1ccnnn1 471.0, C-Cl in CCl 349.7
  formed: C-C in Cc1cnnnc1NO 431.4, H-Cl in Cl 431.1

COCC(C)(C)C + O -> COCC(C)(C)O + C: ΔH 17.5 kJ/mol
  broken: C-C in COCC(C)(C)C 370.7, O-H in O 496.4
  formed: C-O in COCC(C)(C)O 411.6, C-H in C 438.0